Calculated positions (bohr) and forces (hartree/bohr, ±0.00018), distorted molecules. Atoms in the order of the SMILES, hydrogens last

## C=C/C=C/CCOC

Energy above the relaxed shape: 0.1814 hartree

20
positions, forces
C -6.706 3.722 0.671 0.0202 0.1864 -0.1348
C -4.320 3.592 0.201 0.0205 -0.1201 0.0626
C -2.942 1.237 1.328 -0.0112 0.0680 0.0102
C -0.400 1.259 1.364 0.0001 -0.0606 -0.0272
C 0.808 -1.232 2.340 0.1649 0.1801 -0.1290
C 2.179 -2.616 0.143 0.0212 -0.0834 -0.0070
O 4.142 -1.400 -1.060 -0.0517 0.1267 0.1225
C 5.255 -2.154 -2.974 0.0720 -0.1470 -0.0637
H -7.755 2.693 1.602 -0.0970 -0.1105 0.0953
H -7.772 5.482 -0.370 0.0219 -0.0440 0.0313
H -3.151 4.673 -0.798 0.0348 0.0508 -0.0428
H -3.983 0.104 2.772 0.0068 0.0043 -0.0213
H 0.845 2.310 -0.042 -0.0207 -0.0076 0.0261
H 2.398 -0.415 3.502 -0.0079 -0.0186 -0.0040
H -0.019 -2.387 3.295 -0.1144 -0.1285 0.1088
H 0.984 -3.361 -1.468 -0.0039 0.0070 0.0237
H 3.318 -4.445 0.933 -0.0368 0.0295 -0.0075
H 6.841 -1.376 -3.703 0.0395 0.0655 -0.0149
H 6.462 -4.002 -2.611 -0.0180 0.0059 0.0091
H 4.267 -2.916 -4.478 -0.0405 -0.0039 -0.0376

## C/N=C(/Cc1ccc(N)cc1)S(C)(=O)=O

Energy above the relaxed shape: 0.0512 hartree

29
positions, forces
C -4.671 -4.223 3.565 0.0003 -0.0003 0.0001
N -2.100 -4.242 2.593 -0.0003 0.0000 -0.0002
C -0.548 -2.446 2.822 0.0001 0.0003 0.0001
C 2.052 -2.578 1.668 0.0013 0.0011 0.0015
C 2.208 -0.868 -0.614 0.0024 -0.0088 0.0176
C 0.823 -1.435 -2.782 0.0144 -0.0425 0.0879
C 1.073 0.250 -4.534 -0.1182 -0.0456 -0.1887
C 2.283 2.375 -4.832 0.0593 0.0715 0.0272
N 2.230 4.040 -6.878 -0.0070 -0.0086 -0.0012
C 3.670 2.951 -2.664 0.0108 0.0141 0.0039
C 3.626 1.347 -0.586 0.0008 0.0001 0.0016
S -1.190 0.533 4.465 0.0004 -0.0004 0.0005
C -2.739 2.379 2.153 -0.0003 -0.0002 -0.0002
O 1.209 1.683 4.992 -0.0003 0.0000 -0.0001
O -2.930 0.052 6.488 0.0001 0.0001 -0.0004
H -5.540 -2.364 3.675 0.0000 0.0001 0.0000
H -5.792 -5.456 2.365 0.0000 0.0001 -0.0001
H -4.652 -5.017 5.463 -0.0002 0.0001 0.0000
H 3.460 -2.021 3.059 0.0001 -0.0002 0.0006
H 2.357 -4.542 1.140 0.0000 -0.0001 -0.0002
H -0.304 -3.144 -2.837 -0.0002 0.0044 -0.0064
H -0.236 -0.317 -6.532 0.0357 0.0162 0.0529
H 3.765 5.152 -7.021 0.0003 -0.0013 0.0016
H 1.817 3.216 -8.543 -0.0008 -0.0008 -0.0001
H 4.776 4.671 -2.601 0.0014 0.0006 0.0022
H 4.672 1.848 1.097 -0.0002 -0.0002 -0.0004
H -1.473 2.640 0.555 -0.0001 0.0001 0.0002
H -3.154 4.174 3.067 0.0000 0.0002 0.0000
H -4.477 1.435 1.595 0.0003 0.0002 0.0000

## C[S@@](=O)C[C@@H](O)[C@H](O)Cc1ccccc1

Energy above the relaxed shape: 0.0703 hartree

31
positions, forces
C 3.401 -3.192 -7.482 -0.0003 -0.0003 -0.0005
S 1.611 -0.522 -6.428 0.0005 0.0001 0.0001
O -1.100 -1.297 -6.678 -0.0004 -0.0001 0.0001
C 2.422 -0.824 -3.132 -0.0010 -0.0001 -0.0002
C 1.221 1.178 -1.426 0.0003 0.0000 0.0013
O 2.013 3.624 -2.129 -0.0010 0.0006 -0.0001
C -1.678 1.081 -1.295 -0.0024 0.0020 -0.0100
O -2.719 2.336 -3.420 0.0010 -0.0005 -0.0020
C -2.678 2.441 1.043 -0.0419 0.0130 -0.0709
C -2.275 0.983 3.167 0.1678 0.0949 0.1316
C 0.022 2.198 4.965 -0.0430 -0.0359 -0.0228
C 0.789 0.990 7.173 -0.0033 0.0225 -0.0270
C -0.351 -1.260 7.908 -0.0191 -0.0212 -0.0040
C -2.268 -2.287 6.429 0.0222 0.0040 0.0249
C -3.029 -1.072 4.230 -0.0668 -0.0683 -0.0187
H 5.400 -2.858 -7.137 0.0002 0.0000 0.0001
H 2.733 -4.865 -6.488 0.0002 0.0002 -0.0001
H 3.055 -3.377 -9.498 0.0000 0.0000 0.0004
H 4.472 -0.628 -3.039 0.0003 0.0001 0.0002
H 1.871 -2.727 -2.548 0.0000 0.0001 0.0000
H 1.964 0.811 0.465 -0.0001 0.0000 0.0004
H 0.681 4.275 -3.198 0.0006 -0.0003 -0.0001
H -2.288 -0.895 -1.252 -0.0002 0.0006 0.0003
H -2.634 1.162 -4.835 0.0002 0.0007 0.0001
H -4.731 2.481 0.885 -0.0051 0.0073 -0.0144
H -2.015 4.391 0.996 0.0028 -0.0041 0.0098
H 0.915 3.949 4.395 -0.0023 0.0004 -0.0029
H 2.272 1.807 8.315 0.0006 0.0011 0.0000
H 0.241 -2.200 9.622 -0.0005 -0.0004 -0.0002
H -3.174 -4.028 6.994 -0.0003 0.0011 -0.0015
H -4.534 -1.871 3.096 -0.0089 -0.0174 0.0057

## CSCC(=O)SCS(C)(=O)=O

Energy above the relaxed shape: 0.0164 hartree

21
positions, forces
C 2.752 5.094 0.205 0.0005 -0.0336 -0.0070
S 0.251 4.604 2.471 0.0055 -0.0012 0.0054
C -2.372 3.996 0.376 0.0032 -0.0036 0.0175
C -2.149 1.499 -0.830 0.0571 -0.0200 -0.0729
O -0.764 1.190 -2.820 -0.0512 0.0074 0.0714
S -3.677 -0.916 0.799 0.0006 -0.0106 -0.0018
C -2.556 -3.620 -0.963 -0.0063 0.0035 -0.0092
S 0.071 -5.204 0.445 -0.0153 -0.0342 0.0180
C 2.462 -2.976 0.654 -0.0218 0.0378 -0.0194
O -0.742 -5.905 2.993 0.0129 0.0067 -0.0306
O 0.861 -7.111 -1.363 -0.0079 0.0136 0.0154
H 2.331 6.672 -0.986 -0.0007 0.0097 -0.0063
H 2.945 3.330 -0.980 -0.0001 0.0209 0.0115
H 4.489 5.396 1.264 -0.0020 0.0010 -0.0001
H -2.343 5.380 -1.039 -0.0038 0.0218 -0.0209
H -4.031 4.163 1.550 -0.0066 0.0003 0.0020
H -1.991 -2.957 -2.853 -0.0033 -0.0029 0.0058
H -4.072 -5.063 -1.074 0.0105 0.0089 0.0012
H 4.034 -3.898 1.443 0.0212 -0.0108 0.0079
H 2.768 -2.205 -1.271 0.0035 -0.0084 0.0119
H 1.797 -1.412 1.848 0.0039 -0.0061 0.0003

## C[S@@](=O)/C=C(\O)CBr

Energy above the relaxed shape: 0.1153 hartree

15
positions, forces
C 3.557 2.057 1.997 0.0368 0.1830 -0.1081
S 2.247 2.653 -1.324 -0.0430 -0.0251 0.0549
O 3.381 0.721 -2.970 0.0180 -0.0141 -0.0181
C -0.993 1.219 -0.390 0.0223 0.0021 -0.0183
C -1.430 -1.369 -0.903 -0.0718 0.1633 0.0666
O 0.132 -2.742 -2.012 0.0025 -0.0942 -0.0193
C -4.201 -2.099 -0.193 0.1558 -0.1601 -0.0877
Br -3.917 -4.338 2.685 -0.0100 0.0014 -0.0004
H 5.501 2.846 1.729 -0.0102 -0.0069 0.0044
H 2.618 3.450 2.979 -0.0269 0.0142 0.0371
H 3.724 0.362 2.354 -0.0026 -0.1725 0.0440
H -2.320 2.775 0.217 0.0118 -0.0313 -0.0031
H 1.740 -1.987 -2.123 0.0310 0.0223 -0.0120
H -5.426 -0.805 -0.093 -0.0895 0.1036 0.0154
H -4.337 -3.312 -2.093 -0.0242 0.0142 0.0446

## NC(=O)/C=C/C=N\c1ccncc1

Energy above the relaxed shape: 0.0688 hartree

22
positions, forces
N -2.713 7.401 3.316 -0.0777 0.0046 -0.0085
C -1.386 5.422 2.497 0.0588 0.0140 0.0122
O 0.942 5.332 2.777 -0.0253 -0.0051 -0.0048
C -2.837 3.499 1.221 0.0356 -0.0164 -0.0070
C -1.680 1.526 0.175 0.0812 0.0063 0.0251
C -2.869 -0.409 -1.009 -0.1379 -0.1122 -0.0806
N -2.353 -2.755 -2.013 0.0262 0.0779 0.0338
C 0.277 -3.362 -1.752 -0.0254 -0.0046 0.0847
C 1.843 -3.568 -3.684 0.0391 -0.0039 -0.0946
C 4.436 -4.344 -3.400 -0.0692 0.0207 0.0328
N 5.348 -4.863 -1.146 0.0355 -0.0083 -0.0303
C 3.857 -4.638 0.780 -0.0350 0.0091 0.0559
C 1.321 -3.845 0.729 0.0182 -0.0082 -0.0411
H -4.733 7.322 2.949 0.0567 0.0126 0.0149
H -1.876 8.925 4.088 -0.0020 -0.0035 -0.0009
H -4.747 3.647 1.028 -0.0521 0.0062 -0.0034
H 0.397 1.166 0.374 -0.0167 0.0178 0.0028
H -5.176 -0.195 -1.375 0.0594 0.0045 0.0148
H 1.053 -3.106 -5.663 0.0170 -0.0098 0.0330
H 5.611 -4.338 -4.937 0.0286 -0.0047 -0.0352
H 4.709 -5.027 2.645 -0.0055 0.0010 -0.0107
H 0.280 -3.730 2.444 -0.0096 0.0019 0.0074